Effects of one substituent, calculated (gas phase, 298.15 K, ±2 kJ/mol)

**Bond dissociation enthalpy**

substituent: molecule | product | bond dissociation enthalpy (kJ/mol)
methoxy: COc1cccc(OP(=O)(O)O)c1 | COc1cccc(OP([O])(=O)O)c1 + [H] | 480.2
4-fluorophenyl: O=P(O)(O)Oc1cccc(-c2ccc(F)cc2)c1 | [O]P(=O)(O)Oc1cccc(-c2ccc(F)cc2)c1 + [H] | 482.9
2-hydroxyethyl: O=P(O)(O)Oc1cccc(CCO)c1 | [O]P(=O)(O)Oc1cccc(CCO)c1 + [H] | 482.7
acetamido: CC(=O)Nc1cccc(OP(=O)(O)O)c1 | CC(=O)Nc1cccc(OP([O])(=O)O)c1 + [H] | 485.8
hydroxymethyl: O=P(O)(O)Oc1cccc(CO)c1 | [O]P(=O)(O)Oc1cccc(CO)c1 + [H] | 483.1
fluoro: O=P(O)(O)Oc1cccc(F)c1 | [O]P(=O)(O)Oc1cccc(F)c1 + [H] | 483.3
cyano: N#Cc1cccc(OP(=O)(O)O)c1 | N#Cc1cccc(OP([O])(=O)O)c1 + [H] | 484.5
cyclopropyl: O=P(O)(O)Oc1cccc(C2CC2)c1 | [O]P(=O)(O)Oc1cccc(C2CC2)c1 + [H] | 486.3
allyl: C=CCc1cccc(OP(=O)(O)O)c1 | C=CCc1cccc(OP([O])(=O)O)c1 + [H] | 482.8
oxiranyl: O=P(O)(O)Oc1cccc(C2CO2)c1 | [O]P(=O)(O)Oc1cccc(C2CO2)c1 + [H] | 487.5
2-oxopropyl: CC(=O)Cc1cccc(OP(=O)(O)O)c1 | CC(=O)Cc1cccc(OP([O])(=O)O)c1 + [H] | 488.2
dimethylphosphino: CP(C)c1cccc(OP(=O)(O)O)c1 | CP(C)c1cccc(OP([O])(=O)O)c1 + [H] | 481.9

bromo: C=Cc1cccc(NC(=O)CBr)c1 | C=Cc1cccc([NH])c1 + O=[C]CBr | 354.1
formyl: C=Cc1cccc(NC(=O)CC=O)c1 | C=Cc1cccc([NH])c1 + O=[C]CC=O | 362.2
vinyl: C=CCC(=O)Nc1cccc(C=C)c1 | C=CC[C]=O + C=Cc1cccc([NH])c1 | 354.1
phenyl: C=Cc1cccc(NC(=O)Cc2ccccc2)c1 | C=Cc1cccc([NH])c1 + O=[C]Cc1ccccc1 | 358.2
hydroxymethyl: C=Cc1cccc(NC(=O)CCO)c1 | C=Cc1cccc([NH])c1 + O=[C]CCO | 355.9
chloro: C=Cc1cccc(NC(=O)CCl)c1 | C=Cc1cccc([NH])c1 + O=[C]CCl | 358.8
carboxy: C=Cc1cccc(NC(=O)CC(=O)O)c1 | C=Cc1cccc([NH])c1 + O=[C]CC(=O)O | 365.6
acetyl: C=Cc1cccc(NC(=O)CC(C)=O)c1 | C=Cc1cccc([NH])c1 + CC(=O)C[C]=O | 362.5
mercapto: C=Cc1cccc(NC(=O)CS)c1 | C=Cc1cccc([NH])c1 + O=[C]CS | 356.9
methylthio: C=Cc1cccc(NC(=O)CSC)c1 | C=Cc1cccc([NH])c1 + CSC[C]=O | 359.7
aminomethyl: C=Cc1cccc(NC(=O)CCN)c1 | C=Cc1cccc([NH])c1 + NCC[C]=O | 359.8
cyano: C=Cc1cccc(NC(=O)CC#N)c1 | C=Cc1cccc([NH])c1 + N#CC[C]=O | 366.3

**Deprotonation enthalpy**

substituent: molecule | product | deprotonation enthalpy (kJ/mol)
cyano: N#CC(Br)NC(=O)c1ccccc1 | N#CC(Br)[N-]C(=O)c1ccccc1 | 1363.1
carboxy: O=C(NC(Br)C(=O)O)c1ccccc1 | O=C([N-]C(Br)C(=O)O)c1ccccc1 | 1358.0
methoxycarbonyl: COC(=O)C(Br)NC(=O)c1ccccc1 | COC(=O)C(Br)[N-]C(=O)c1ccccc1 | 1426.4
chloro: O=C(NC(Cl)Br)c1ccccc1 | O=C([N-]C(Cl)Br)c1ccccc1 | 1385.9
methylsulfonyl: CS(=O)(=O)C(Br)NC(=O)c1ccccc1 | CS(=O)(=O)C(Br)[N-]C(=O)c1ccccc1 | 1373.9
bromo: O=C(NC(Br)Br)c1ccccc1 | O=C([N-]C(Br)Br)c1ccccc1 | 1384.6
trifluoromethyl: O=C(NC(Br)C(F)(F)F)c1ccccc1 | O=C([N-]C(Br)C(F)(F)F)c1ccccc1 | 1381.0
hydroxymethyl: O=C(NC(Br)CO)c1ccccc1 | O=C([N-]C(Br)CO)c1ccccc1 | 1409.0
acetyl: CC(=O)C(Br)NC(=O)c1ccccc1 | CC(=O)C(Br)[N-]C(=O)c1ccccc1 | 1415.2
nitro: O=C(NC(Br)[N+](=O)[O-])c1ccccc1 | O=C([N-]C(Br)[N+](=O)[O-])c1ccccc1 | 1361.5
carbamoyl: NC(=O)C(Br)NC(=O)c1ccccc1 | NC(=O)C(Br)[N-]C(=O)c1ccccc1 | 1393.7